## Electron affinities of radicals (calculated, isolated molecules, 298.15 K, ±1.9 kJ/mol)

{"radical": "N#C[CH]C(O)CF", "anion": "N#C[CH-]C(O)CF", "electron_affinity_kj_per_mol": 199.0}
{"radical": "NC(=O)[CH]C(O)CC=O", "anion": "NC(=O)[CH-]C(O)CC=O", "electron_affinity_kj_per_mol": 215.4}
{"radical": "NC(=O)[CH]C(O)CBr", "anion": "NC(=O)[CH-]C(O)CBr", "electron_affinity_kj_per_mol": 216.5}
{"radical": "NC(=O)CC(O)[CH]C=O", "anion": "NC(=O)CC(O)[CH-]C=O", "electron_affinity_kj_per_mol": 255.2}
{"radical": "N#CCC([O])CF", "anion": "N#CCC([O-])CF", "electron_affinity_kj_per_mol": 282.4}
{"radical": "NC(=O)CC([O])CBr", "anion": "NC(=O)CC([O-])CBr", "electron_affinity_kj_per_mol": 306.4}
{"radical": "NC(=O)CC([O])CC=O", "anion": "NC(=O)CC([O-])CC=O", "electron_affinity_kj_per_mol": 308.4}
{"radical": "[NH]C(=O)CC(O)CBr", "anion": "[NH-]C(=O)CC(O)CBr", "electron_affinity_kj_per_mol": 340.8}
{"radical": "[NH]C(=O)CC(O)CC=O", "anion": "[NH-]C(=O)CC(O)CC=O", "electron_affinity_kj_per_mol": 342.4}